# Tautomeric equilibria, computed (gas phase, 298.15 K, from a machine-learned potential, ±0.018 eV)

tautomer A: tautomer B; ΔH (A to B) (eV); ΔG (A to B) (eV); B at equilibrium (%)
FC(F)(F)c1cc(S)no1: FC(F)(F)c1cc(=S)[nH]o1; 0.472; 0.484; <1
Fc1cc(S)no1: Fc1cc(=S)[nH]o1; 0.395; 0.411; <1
N#Cc1cc(-c2ccc(N)cc2)on1: N#Cc1cc(C2=CCC(=N)C=C2)on1; 1.244; 1.224; <1
N#Cc1cc(-c2ccc(N)cc2)on1: N#CC1=CC(=C2C=CC(=N)C=C2)ON1; 1.871; 1.873; <1
N#Cc1cc(C(N)=O)on1: N#Cc1cc(C(=N)O)on1; 0.530; 0.548; <1
N#Cc1cc(O)on1: N#CC1=NOC(=O)C1; -0.117; -0.123; >99
N#Cc1cc(O)on1: N#Cc1cc(=O)o[nH]1; 0.085; 0.088; 3
N#Cc1cc(S)on1: N#Cc1cc(=S)o[nH]1; 0.508; 0.555; <1
N#Cc1cc(S)on1: N#CC1=NOC(=S)C1; 0.388; 0.426; <1
NC(=O)c1cc(-c2cccs2)no1: N=C(O)c1cc(-c2cccs2)no1; 0.530; 0.550; <1
NC(=O)c1cc(Br)no1: N=C(O)c1cc(Br)no1; 0.528; 0.548; <1